# Conformers of CC(=O)OCNC(=O)CCN (calculated, gas phase, atoms numbered as in the SMILES, hydrogens last, machine-learned potential, ±0.004 eV)

| conformer | shape | relative energy (eV) |
| --- | --- | --- |
| 1 | C1-C2-O4-C5 180°; C2-O4-C5-N6 70°; O4-C5-N6-C7 87°; C5-N6-C7-O8 6°; N6-C7-C9-C10 44°; hydrogen bond N6-H···N11 2.02 Å | 0.000 |
| 2 | C1-C2-O4-C5 -179°; C2-O4-C5-N6 -68°; O4-C5-N6-C7 -92°; C5-N6-C7-O8 -6°; N6-C7-C9-C10 -171° | 0.062 |
| 3 | C1-C2-O4-C5 -180°; C2-O4-C5-N6 -68°; O4-C5-N6-C7 -94°; C5-N6-C7-O8 -6°; N6-C7-C9-C10 175° | 0.068 |
| 4 | C1-C2-O4-C5 179°; C2-O4-C5-N6 68°; O4-C5-N6-C7 93°; C5-N6-C7-O8 6°; N6-C7-C9-C10 -120° | 0.128 |
| 5 | C1-C2-O4-C5 180°; C2-O4-C5-N6 68°; O4-C5-N6-C7 90°; C5-N6-C7-O8 7°; N6-C7-C9-C10 -176° | 0.138 |